## Tautomeric equilibria (calculated, gas phase, 298.15 K, ±0.5 kcal/mol)

| tautomer A | tautomer B | ΔH (A to B) (kcal/mol) | ΔG (A to B) (kcal/mol) |
| --- | --- | --- | --- |
| COC(=O)C1CCN(C2CC2)C1 | COC(O)=C1CCN(C2CC2)C1 | 27.2 | 26.7 |
| COC(=O)C1CCN(Cl)C1 | COC(O)=C1CCN(Cl)C1 | 27.0 | 26.5 |